Proton affinities (calculated, isolated molecules, 298.15 K, ±0.03 eV)

COCC=Cc1cccc(C2CC2)c1

ion formed: atom | proton affinity (eV)
C[OH+]CC=Cc1cccc(C2CC2)c1: O | 8.812

COCC=Cc1cccc(Cc2ccccc2)c1

C[OH+]CC=Cc1cccc(Cc2ccccc2)c1: O | 9.030

COCC=Cc1cccc(N(C)C)c1

COCC=Cc1cccc([NH+](C)C)c1: N | 9.908
C[OH+]CC=Cc1cccc(N(C)C)c1: O | 9.058

COCC=Cc1cccc(NC(C)=O)c1

COCC=Cc1cccc(NC(C)=[OH+])c1: O | 9.425
C[OH+]CC=Cc1cccc(NC(C)=O)c1: O | 8.878

COCC=Cc1cccc(O)c1

C[OH+]CC=Cc1cccc(O)c1: O | 8.681
COCC=Cc1cccc([OH2+])c1: O | 7.890

COCC=Cc1cccc(S)c1

C[OH+]CC=Cc1cccc(S)c1: O | 8.627
COCC=Cc1cccc([SH2+])c1: S | 8.348